# Computed reaction enthalpies from bond strengths (gas phase, 298.15 K, bond dissociation enthalpies in kJ/mol, machine-learned potential, ±2 kJ/mol)

CC(=O)OCC(=O)NCBr + N (ammonia) -> NBr + CNC(=O)COC(C)=O
Broken: Br-C in CC(=O)OCC(=O)NCBr 268.3, N-H in N (ammonia) 448.6
Formed: Br-N in NBr 217.8, C-H in CNC(=O)COC(C)=O 391.7
ΔH = 716.9 - 609.5 = 107.4 kJ/mol

N#CC1CC(C=O)CCC1=O + CCl (chloromethane) -> CC=O (acetaldehyde) + N#CC1CC(Cl)CCC1=O
Broken: C-C in N#CC1CC(C=O)CCC1=O 343.9, C-Cl in CCl (chloromethane) 349.7
Formed: C-C in CC=O (acetaldehyde) 353.0, C-Cl in N#CC1CC(Cl)CCC1=O 354.2
ΔH = 693.6 - 707.2 = -13.6 kJ/mol

CC1COC(C)C1 + O (water) -> CC1CC(O)CO1 + C (methane)
Broken: C-C in CC1COC(C)C1 366.2, O-H in O (water) 496.4
Formed: C-O in CC1CC(O)CO1 394.1, C-H in C (methane) 438.0
ΔH = 862.6 - 832.1 = 30.5 kJ/mol